Bond strengths of C=Cc1ccc(NO)cc1NO, calculated (isolated molecules, 298.15 K, machine-learned potential, ±0.5 kcal/mol)

{"bond": "C-C", "radicals_formed": "vinyl radical, [CH]=C + ONc1[c]ccc(NO)c1", "bond_dissociation_enthalpy_kcal_per_mol": 117.0}
{"bond": "C-H", "radicals_formed": "C=Cc1ccc(NO)[c]c1NO + hydrogen atom, [H]", "bond_dissociation_enthalpy_kcal_per_mol": 114.6}
{"bond": "C-H", "radicals_formed": "C=Cc1c[c]c(NO)cc1NO + hydrogen atom, [H]", "bond_dissociation_enthalpy_kcal_per_mol": 114.3}
{"bond": "C-H", "radicals_formed": "C=Cc1[c]cc(NO)cc1NO + hydrogen atom, [H]", "bond_dissociation_enthalpy_kcal_per_mol": 112.7}
{"bond": "C-H", "radicals_formed": "[CH]=Cc1ccc(NO)cc1NO + hydrogen atom, [H]", "bond_dissociation_enthalpy_kcal_per_mol": 109.2}
{"bond": "C-H", "radicals_formed": "C=[C]c1ccc(NO)cc1NO + hydrogen atom, [H]", "bond_dissociation_enthalpy_kcal_per_mol": 101.0}
{"bond": "C-N", "radicals_formed": "C=Cc1cc[c]cc1NO + [NH]O", "bond_dissociation_enthalpy_kcal_per_mol": 84.8}
{"bond": "C-N", "radicals_formed": "C=Cc1[c]cc(NO)cc1 + [NH]O", "bond_dissociation_enthalpy_kcal_per_mol": 83.7}
{"bond": "N-H", "radicals_formed": "C=Cc1ccc(NO)cc1[N]O + hydrogen atom, [H]", "bond_dissociation_enthalpy_kcal_per_mol": 75.0}
{"bond": "N-H", "radicals_formed": "C=Cc1ccc([N]O)cc1NO + hydrogen atom, [H]", "bond_dissociation_enthalpy_kcal_per_mol": 73.4}
{"bond": "O-H", "radicals_formed": "C=Cc1ccc(NO)cc1N[O] + hydrogen atom, [H]", "bond_dissociation_enthalpy_kcal_per_mol": 72.1}
{"bond": "O-H", "radicals_formed": "C=Cc1ccc(N[O])cc1NO + hydrogen atom, [H]", "bond_dissociation_enthalpy_kcal_per_mol": 71.1}
{"bond": "N-O", "radicals_formed": "C=Cc1ccc(NO)cc1[NH] + hydroxyl radical, [OH]", "bond_dissociation_enthalpy_kcal_per_mol": 49.1}
{"bond": "N-O", "radicals_formed": "C=Cc1ccc([NH])cc1NO + hydroxyl radical, [OH]", "bond_dissociation_enthalpy_kcal_per_mol": 48.5}